Calculated effects of one substituent (gas phase, 298.15 K, ±2 kJ/mol)

Bond dissociation enthalpy:

substituent: molecule; product; bond dissociation enthalpy (kJ/mol)
vinyl: C=CC(O)C(=O)OCCc1ccccc1; C=C[CH]C(=O)OCCc1ccccc1 + [OH]; 323
ethynyl: C#CC(O)C(=O)OCCc1ccccc1; C#C[CH]C(=O)OCCc1ccccc1 + [OH]; 330
mercapto: O=C(OCCc1ccccc1)C(O)S; O=C([CH]S)OCCc1ccccc1 + [OH]; 336
cyano: N#CC(O)C(=O)OCCc1ccccc1; N#C[CH]C(=O)OCCc1ccccc1 + [OH]; 347
carbamoyl: NC(=O)C(O)C(=O)OCCc1ccccc1; NC(=O)[CH]C(=O)OCCc1ccccc1 + [OH]; 369
acetyl: CC(=O)C(O)C(=O)OCCc1ccccc1; CC(=O)[CH]C(=O)OCCc1ccccc1 + [OH]; 375
methoxycarbonyl: COC(=O)C(O)C(=O)OCCc1ccccc1; COC(=O)[CH]C(=O)OCCc1ccccc1 + [OH]; 380
ethyl: CCC(O)C(=O)OCCc1ccccc1; CC[CH]C(=O)OCCc1ccccc1 + [OH]; 383
hydroxymethyl: O=C(OCCc1ccccc1)C(O)CO; O=C([CH]CO)OCCc1ccccc1 + [OH]; 384
isopropyl: CC(C)C(O)C(=O)OCCc1ccccc1; CC(C)[CH]C(=O)OCCc1ccccc1 + [OH]; 386
bromo: O=C(OCCc1ccccc1)C(O)Br; O=C([CH]Br)OCCc1ccccc1 + [OH]; 387
acetoxy: CC(=O)OC(O)C(=O)OCCc1ccccc1; CC(=O)O[CH]C(=O)OCCc1ccccc1 + [OH]; 392

H: CC(=O)OCC=N; CC(=O)OCC=[N] + [H]; 379
aminomethyl: CC(=O)OCC(=N)CN; CC(=O)OCC(=[N])CN + [H]; 389
isopropenyl: C=C(C)C(=N)COC(C)=O; C=C(C)C(=[N])COC(C)=O + [H]; 389
4-chlorophenyl: CC(=O)OCC(=N)c1ccc(Cl)cc1; CC(=O)OCC(=[N])c1ccc(Cl)cc1 + [H]; 391
vinyl: C=CC(=N)COC(C)=O; C=CC(=[N])COC(C)=O + [H]; 392
2-furyl: CC(=O)OCC(=N)c1ccco1; CC(=O)OCC(=[N])c1ccco1 + [H]; 397
hydroxy: CC(=O)OCC(=N)O; CC(=O)OCC(=[N])O + [H]; 421

Deprotonation enthalpy:

substituent: molecule; product; deprotonation enthalpy (kJ/mol)
carboxy: O=C(O)COC(=O)CC1CC1; O=C(O)COC(=O)[CH-]C1CC1; 1452
nitro: O=C(CC1CC1)OC[N+](=O)[O-]; O=C([CH-]C1CC1)OC[N+](=O)[O-]; 1481
trifluoromethyl: O=C(CC1CC1)OCC(F)(F)F; O=C([CH-]C1CC1)OCC(F)(F)F; 1505
acetyl: CC(=O)COC(=O)CC1CC1; CC(=O)COC(=O)[CH-]C1CC1; 1505
mercapto: O=C(CC1CC1)OCS; O=C([CH-]C1CC1)OCS; 1516
aminomethyl: NCCOC(=O)CC1CC1; NCCOC(=O)[CH-]C1CC1; 1534
vinyl: C=CCOC(=O)CC1CC1; C=CCOC(=O)[CH-]C1CC1; 1538
tert-butyl: CC(C)(C)COC(=O)CC1CC1; CC(C)(C)COC(=O)[CH-]C1CC1; 1539
isopropyl: CC(C)COC(=O)CC1CC1; CC(C)COC(=O)[CH-]C1CC1; 1542
cyclopropyl: O=C(CC1CC1)OCC1CC1; O=C([CH-]C1CC1)OCC1CC1; 1543
methyl: CCOC(=O)CC1CC1; CCOC(=O)[CH-]C1CC1; 1548
H: COC(=O)CC1CC1; COC(=O)[CH-]C1CC1; 1551